Electron affinities of radicals, computed (isolated molecules, 298.15 K, ±0.4 kcal/mol)

radical	anion	electron affinity (kcal/mol)
CNC(=O)[CH]CN	CNC(=O)[CH-]CN	36.2
CNC(=O)[CH]CO	CNC(=O)[CH-]CO	40.4
C[N]C(=O)CCN	C[N-]C(=O)CCN	63.8
C[N]C(=O)CCO	C[N-]C(=O)CCO	69.7